# Conformers, calculated (gas phase, atoms numbered as in the SMILES, hydrogens last, from a machine-learned potential, ±0.1 kcal/mol)

## COc1ccc([C@@H]2C(=O)NC(=O)[C@H]2C(C)C)cc1

conformer  shape                                                      energy above the lowest (kcal/mol)
1          C1-O2-C3-C4 0°; C5-C6-C7-C8 -119°; C11-C13-C14-C15 -176°   0.00
2          C1-O2-C3-C4 -1°; C5-C6-C7-C8 64°; C11-C13-C14-C15 -176°    0.12
3          C1-O2-C3-C4 180°; C5-C6-C7-C8 49°; C11-C13-C14-C15 -76°    0.66
4          C1-O2-C3-C4 0°; C5-C6-C7-C8 -119°; C11-C13-C14-C15 -75°    0.70
5          C1-O2-C3-C4 -179°; C5-C6-C7-C8 70°; C11-C13-C14-C15 -179°  1.19

## COc1ccc([C@@H]2C(=O)NC(=O)[C@@H]2C(F)F)cc1

conformer  shape                                                      energy above the lowest (kcal/mol)
1          C1-O2-C3-C4 179°; C5-C6-C7-C8 -154°; C11-C13-C14-F15 -50°  0.00
2          C1-O2-C3-C4 180°; C5-C6-C7-C8 32°; C11-C13-C14-F15 -50°    0.19
3          C1-O2-C3-C4 180°; C5-C6-C7-C8 48°; C11-C13-C14-F15 -177°   0.30
4          C1-O2-C3-C4 -1°; C5-C6-C7-C8 43°; C11-C13-C14-F15 -178°    0.42

## COc1ccc([C@@H]2C(=O)NC(=O)[C@H]2C(F)F)cc1

conformer  shape                                                   energy above the lowest (kcal/mol)
1          C1-O2-C3-C4 180°; C5-C6-C7-C8 39°; C11-C13-C14-F15 65°  0.00
2          C1-O2-C3-C4 0°; C5-C6-C7-C8 53°; C11-C13-C14-F15 64°    0.18
3          C1-O2-C3-C4 0°; C5-C6-C7-C8 -111°; C11-C13-C14-F15 55°  2.70
4          C1-O2-C3-C4 -1°; C5-C6-C7-C8 72°; C11-C13-C14-F15 -64°  2.77
5          C1-O2-C3-C4 0°; C5-C6-C7-C8 30°; C11-C13-C14-F15 172°   3.02

## COc1ccc([C@@H]2C(=O)NC(=O)[C@H]2C=O)cc1

conformer  shape                                                      energy above the lowest (kcal/mol)
1          C1-O2-C3-C4 -180°; C5-C6-C7-C8 37°; C11-C13-C14-O15 126°   0.00
2          C1-O2-C3-C4 0°; C5-C6-C7-C8 27°; C11-C13-C14-O15 128°      0.05
3          C1-O2-C3-C4 1°; C5-C6-C7-C8 -130°; C11-C13-C14-O15 125°    0.05
4          C1-O2-C3-C4 180°; C5-C6-C7-C8 -143°; C11-C13-C14-O15 127°  0.11

## COc1ccc([C@@H]2C(=O)NC(=O)[C@H]2CN)cc1

conformer  shape                                                                            energy above the lowest (kcal/mol)
1          C1-O2-C3-C4 180°; C5-C6-C7-C8 43°; C11-C13-C14-N15 55°; C13-C14-N15-H28 163°     0.00
2          C1-O2-C3-C4 -179°; C5-C6-C7-C8 48°; C11-C13-C14-N15 -71°; C13-C14-N15-H28 -180°  1.44
3          C1-O2-C3-C4 -1°; C5-C6-C7-C8 48°; C11-C13-C14-N15 -66°; C13-C14-N15-H28 -66°     1.76
4          C1-O2-C3-C4 179°; C5-C6-C7-C8 -144°; C11-C13-C14-N15 178°; C13-C14-N15-H28 65°   1.81
5          C1-O2-C3-C4 1°; C5-C6-C7-C8 -110°; C11-C13-C14-N15 60°; C13-C14-N15-H28 89°      2.13

## COc1ccc([C@@H]2C(=O)NC(=O)[C@@H]2CO)cc1

conformer  shape                                                                                                             energy above the lowest (kcal/mol)
1          C1-O2-C3-C4 -2°; C5-C6-C7-C8 -144°; C11-C13-C14-O15 67°; C13-C14-O15-H28 -55°; hydrogen bond O15-H···O12 2.12 Å   0.00
2          C1-O2-C3-C4 180°; C5-C6-C7-C8 -139°; C11-C13-C14-O15 67°; C13-C14-O15-H28 -56°; hydrogen bond O15-H···O12 2.12 Å  0.03
3          C1-O2-C3-C4 178°; C5-C6-C7-C8 -157°; C11-C13-C14-O15 -55°; C13-C14-O15-H28 -173°                                  1.08
4          C1-O2-C3-C4 0°; C5-C6-C7-C8 -152°; C11-C13-C14-O15 -55°; C13-C14-O15-H28 -173°                                    1.16
5          C1-O2-C3-C4 1°; C5-C6-C7-C8 -139°; C11-C13-C14-O15 170°; C13-C14-O15-H28 173°                                     1.65